## Calculated reaction enthalpies from bond strengths (gas phase, 298.15 K, bond dissociation enthalpies in kJ/mol, ±2 kJ/mol)

C=CCNC(=O)C(CO)C[N+](=O)[O-] + [H][H] -> C=CCNC=O + O=[N+]([O-])CCCO; broken C-C in C=CCNC(=O)C(CO)C[N+](=O)[O-] 376.6, H-H in [H][H] 435.4; formed C-H in C=CCNC=O 393.9, C-H in O=[N+]([O-])CCCO 417.7; ΔH 812.0 - 811.6 = 0.4 kJ/mol